## Calculated conformers (isolated molecules, atoms numbered as in the SMILES, hydrogens last, ±0.1 kcal/mol)

### CCc1cccc(C(=O)OCC=O)c1

conformer: shape, relative energy (kcal/mol)
1: C1-C2-C3-C4 -88°; C6-C7-C8-O9 0°; C7-C8-O10-C11 179°; C8-O10-C11-C12 69°; O10-C11-C12-O13 -179°, 0.00
2: C1-C2-C3-C4 -90°; C6-C7-C8-O9 175°; C7-C8-O10-C11 176°; C8-O10-C11-C12 -76°; O10-C11-C12-O13 -1°, 0.14
3: C1-C2-C3-C4 89°; C6-C7-C8-O9 175°; C7-C8-O10-C11 176°; C8-O10-C11-C12 -75°; O10-C11-C12-O13 -2°, 0.17
4: C1-C2-C3-C4 -88°; C6-C7-C8-O9 5°; C7-C8-O10-C11 -176°; C8-O10-C11-C12 76°; O10-C11-C12-O13 2°, 0.18

### CCc1cccc(C(=O)OCCN)c1

1: C1-C2-C3-C4 -89°; C6-C7-C8-O9 -177°; C7-C8-O10-C11 179°; C8-O10-C11-C12 -85°; O10-C11-C12-N13 -62°, 0.00
2: C1-C2-C3-C4 101°; C6-C7-C8-O9 1°; C7-C8-O10-C11 179°; C8-O10-C11-C12 -174°; O10-C11-C12-N13 63°, 0.01
3: C1-C2-C3-C4 -88°; C6-C7-C8-O9 4°; C7-C8-O10-C11 179°; C8-O10-C11-C12 -85°; O10-C11-C12-N13 -62°, 0.05
4: C1-C2-C3-C4 -81°; C6-C7-C8-O9 -2°; C7-C8-O10-C11 -180°; C8-O10-C11-C12 85°; O10-C11-C12-N13 63°, 0.07
5: C1-C2-C3-C4 92°; C6-C7-C8-O9 -177°; C7-C8-O10-C11 180°; C8-O10-C11-C12 -100°; O10-C11-C12-N13 61°, 0.21

### CCc1cccc(C(=O)OCCl)c1

1: C1-C2-C3-C4 -86°; C6-C7-C8-O9 3°; C7-C8-O10-C11 -177°; C8-O10-C11-Cl12 85°, 0.00
2: C1-C2-C3-C4 -88°; C6-C7-C8-O9 180°; C7-C8-O10-C11 180°; C8-O10-C11-Cl12 -179°, 1.38
3: C1-C2-C3-C4 -90°; C6-C7-C8-O9 -1°; C7-C8-O10-C11 180°; C8-O10-C11-Cl12 -180°, 1.39

### CCc1cccc(C(=O)OCOC)c1

1: C1-C2-C3-C4 93°; C6-C7-C8-O9 -1°; C7-C8-O10-C11 179°; C8-O10-C11-O12 -101°; O10-C11-O12-C13 75°, 0.00
2: C1-C2-C3-C4 -94°; C6-C7-C8-O9 -1°; C7-C8-O10-C11 178°; C8-O10-C11-O12 -102°; O10-C11-O12-C13 73°, 0.01
3: C1-C2-C3-C4 88°; C6-C7-C8-O9 177°; C7-C8-O10-C11 -179°; C8-O10-C11-O12 177°; O10-C11-O12-C13 -70°, 0.46
4: C1-C2-C3-C4 -87°; C6-C7-C8-O9 180°; C7-C8-O10-C11 180°; C8-O10-C11-O12 -176°; O10-C11-O12-C13 -70°, 0.48
5: C1-C2-C3-C4 -86°; C6-C7-C8-O9 0°; C7-C8-O10-C11 -179°; C8-O10-C11-O12 178°; O10-C11-O12-C13 -71°, 0.52

### CCc1cccc(C(=O)OCS(C)(=O)=O)c1

1: C1-C2-C3-C4 -87°; C6-C7-C8-O9 -5°; C7-C8-O10-C11 179°; C8-O10-C11-S12 -98°; O10-C11-S12-C13 66°, 0.00
2: C1-C2-C3-C4 -92°; C6-C7-C8-O9 -176°; C7-C8-O10-C11 -179°; C8-O10-C11-S12 98°; O10-C11-S12-C13 -67°, 0.03
3: C1-C2-C3-C4 82°; C6-C7-C8-O9 174°; C7-C8-O10-C11 -180°; C8-O10-C11-S12 -98°; O10-C11-S12-C13 65°, 0.04
4: C1-C2-C3-C4 82°; C6-C7-C8-O9 -177°; C7-C8-O10-C11 -179°; C8-O10-C11-S12 98°; O10-C11-S12-C13 -68°, 0.06

### CN(C)COC(=O)c1cccc(C(C)(C)C)c1

1: C1-N2-C4-O5 69°; N2-C4-O5-C6 -99°; C4-O5-C6-O7 -3°; O5-C6-C8-C9 3°; C11-C12-C13-C14 -60°, 0.00
2: C1-N2-C4-O5 69°; N2-C4-O5-C6 -98°; C4-O5-C6-O7 -3°; O5-C6-C8-C9 -180°; C11-C12-C13-C14 -120°, 0.02
3: C1-N2-C4-O5 65°; N2-C4-O5-C6 179°; C4-O5-C6-O7 0°; O5-C6-C8-C9 0°; C11-C12-C13-C14 1°, 0.32
4: C1-N2-C4-O5 65°; N2-C4-O5-C6 -180°; C4-O5-C6-O7 0°; O5-C6-C8-C9 -180°; C11-C12-C13-C14 180°, 0.34
5: C1-N2-C4-O5 65°; N2-C4-O5-C6 -180°; C4-O5-C6-O7 0°; O5-C6-C8-C9 0°; C11-C12-C13-C14 180°, 0.34